Effects of one substituent, computed (gas phase, 298.15 K, from a machine-learned potential, ±0.03 eV)

Addition of water to the C≡N bond with O

substituent: molecule; product; reaction enthalpy (eV)
methylsulfonyl: COCC(N)(C#N)CS(C)(=O)=O; COCC(N)(CS(C)(=O)=O)C(N)=O; -1.087
ethynyl: C#CCC(N)(C#N)COC; C#CCC(N)(COC)C(N)=O; -1.008
fluoro: COCC(N)(C#N)CF; COCC(N)(CF)C(N)=O; -0.991
4-methylphenyl: COCC(N)(C#N)Cc1ccc(C)cc1; COCC(N)(Cc1ccc(C)cc1)C(N)=O; -0.948
H: COCC(C)(N)C#N; COCC(C)(N)C(N)=O; -0.927
methylthio: COCC(N)(C#N)CSC; COCC(N)(CSC)C(N)=O; -0.902
4-aminophenyl: COCC(N)(C#N)Cc1ccc(N)cc1; COCC(N)(Cc1ccc(N)cc1)C(N)=O; -0.894

Bond dissociation enthalpy

substituent: molecule; product; bond dissociation enthalpy (eV)
amino: Nc1c[nH]c(C2CC2)n1; Nc1[c][nH]c(C2CC2)n1 + [H]; 4.777
hydroxy: Oc1c[nH]c(C2CC2)n1; Oc1[c][nH]c(C2CC2)n1 + [H]; 5.015
isopropyl: CC(C)c1c[nH]c(C2CC2)n1; CC(C)c1[c][nH]c(C2CC2)n1 + [H]; 5.205
methyl: Cc1c[nH]c(C2CC2)n1; Cc1[c][nH]c(C2CC2)n1 + [H]; 5.213
aminomethyl: NCc1c[nH]c(C2CC2)n1; NCc1[c][nH]c(C2CC2)n1 + [H]; 5.218
hydroxymethyl: OCc1c[nH]c(C2CC2)n1; OCc1[c][nH]c(C2CC2)n1 + [H]; 5.235
mercapto: Sc1c[nH]c(C2CC2)n1; Sc1[c][nH]c(C2CC2)n1 + [H]; 5.257
acetyl: CC(=O)c1c[nH]c(C2CC2)n1; CC(=O)c1[c][nH]c(C2CC2)n1 + [H]; 5.272
methoxycarbonyl: COC(=O)c1c[nH]c(C2CC2)n1; COC(=O)c1[c][nH]c(C2CC2)n1 + [H]; 5.272
bromo: Brc1c[nH]c(C2CC2)n1; Brc1[c][nH]c(C2CC2)n1 + [H]; 5.290
chloro: Clc1c[nH]c(C2CC2)n1; Clc1[c][nH]c(C2CC2)n1 + [H]; 5.291
carboxy: O=C(O)c1c[nH]c(C2CC2)n1; O=C(O)c1[c][nH]c(C2CC2)n1 + [H]; 5.306

substituent: molecule; product; bond dissociation enthalpy (eV)
carbamoyl: N#CCC(=O)Nc1cccc(C(N)=O)c1; N#CCC(=O)Nc1[c]c(C(N)=O)ccc1 + [H]; 4.795
dimethylamino: CN(C)c1cccc(NC(=O)CC#N)c1; CN(C)c1[c]c(NC(=O)CC#N)ccc1 + [H]; 4.836
vinyl: C=Cc1cccc(NC(=O)CC#N)c1; C=Cc1[c]c(NC(=O)CC#N)ccc1 + [H]; 4.886
phenyl: N#CCC(=O)Nc1cccc(-c2ccccc2)c1; N#CCC(=O)Nc1[c]c(-c2ccccc2)ccc1 + [H]; 4.894
aminomethyl: N#CCC(=O)Nc1cccc(CN)c1; N#CCC(=O)Nc1[c]c(CN)ccc1 + [H]; 4.901
hydroxymethyl: N#CCC(=O)Nc1cccc(CO)c1; N#CCC(=O)Nc1[c]c(CO)ccc1 + [H]; 4.914
ethyl: CCc1cccc(NC(=O)CC#N)c1; CCc1[c]c(NC(=O)CC#N)ccc1 + [H]; 4.919
H: N#CCC(=O)Nc1ccccc1; N#CCC(=O)Nc1[c]cccc1 + [H]; 4.921
hydroxy: N#CCC(=O)Nc1cccc(O)c1; N#CCC(=O)Nc1[c]c(O)ccc1 + [H]; 4.935
chloro: N#CCC(=O)Nc1cccc(Cl)c1; N#CCC(=O)Nc1[c]c(Cl)ccc1 + [H]; 4.986
cyano: N#CCC(=O)Nc1cccc(C#N)c1; N#CCC(=O)Nc1[c]c(C#N)ccc1 + [H]; 4.988
nitro: N#CCC(=O)Nc1cccc([N+](=O)[O-])c1; N#CCC(=O)Nc1[c]c([N+](=O)[O-])ccc1 + [H]; 5.052